Conformers (calculated, gas phase, atoms numbered as in the SMILES, hydrogens last, ±0.1 kcal/mol)

**CC#C[C@@H](O)CC1CC1**

conformer	shape	energy above the lowest (kcal/mol)
1	C3-C4-O5-H14 -41°; C3-C4-C6-C7 64°; C4-C6-C7-C8 83°	0.00
2	C3-C4-O5-H14 -46°; C3-C4-C6-C7 176°; C4-C6-C7-C8 -152°	0.06
3	C3-C4-O5-H14 44°; C3-C4-C6-C7 65°; C4-C6-C7-C8 -158°	0.76
4	C3-C4-O5-H14 -43°; C3-C4-C6-C7 -57°; C4-C6-C7-C8 -156°	0.96
5	C3-C4-O5-H14 43°; C3-C4-C6-C7 172°; C4-C6-C7-C8 86°	1.43

**FC(F)(F)c1ccc([C@@H]2C[C@@H]2S)cc1**

conformer	shape	energy above the lowest (kcal/mol)
1	F1-C2-C5-C6 79°; C7-C8-C9-C10 158°; C10-C11-S12-H21 -136°	0.00
2	F1-C2-C5-C6 -158°; C7-C8-C9-C10 146°; C10-C11-S12-H21 81°	0.42
3	F1-C2-C5-C6 -158°; C7-C8-C9-C10 147°; C10-C11-S12-H21 -47°	1.41

**FC(F)(F)c1ccc([C@@H]2C[C@H]2S)cc1**

conformer	shape	energy above the lowest (kcal/mol)
1	F1-C2-C5-C6 -32°; C7-C8-C9-C10 129°; C10-C11-S12-H21 -75°	0.00
2	F1-C2-C5-C6 -33°; C7-C8-C9-C10 131°; C10-C11-S12-H21 144°	0.10
3	F1-C2-C5-C6 90°; C7-C8-C9-C10 128°; C10-C11-S12-H21 36°	2.20

**C[Si](C)(C)N(O)c1ccns1**

conformer	shape	energy above the lowest (kcal/mol)
1	C1-Si2-N5-O6 60°; Si2-N5-O6-H21 -121°; Si2-N5-C7-C8 57°	0.00
2	C1-Si2-N5-O6 -173°; Si2-N5-O6-H21 115°; Si2-N5-C7-C8 137°	0.80

**NC(=O)[C@@H]1C[C@@H](C=O)CCC1=O**

conformer	shape	energy above the lowest (kcal/mol)
1	H13-N1-C2-O3 1°; N1-C2-C4-C5 179°; C5-C6-C7-O8 123°	0.00
2	H13-N1-C2-O3 -176°; N1-C2-C4-C5 118°; C5-C6-C7-O8 130°; hydrogen bond N1-H···O12 1.91 Å	0.06
3	H13-N1-C2-O3 178°; N1-C2-C4-C5 -179°; C5-C6-C7-O8 5°	0.43
4	H13-N1-C2-O3 8°; N1-C2-C4-C5 -178°; C5-C6-C7-O8 10°; hydrogen bond N1-H···O12 2.21 Å	1.24
5	H13-N1-C2-O3 159°; N1-C2-C4-C5 161°; C5-C6-C7-O8 4°; hydrogen bond N1-H···O12 1.95 Å	1.27

**Cc1ccncc1CSc1nn[nH]n1**

conformer	shape	energy above the lowest (kcal/mol)
1	C6-C7-C8-S9 106°; C7-C8-S9-C10 -73°; C8-S9-C10-N11 -26°	0.00
2	C6-C7-C8-S9 105°; C7-C8-S9-C10 -70°; C8-S9-C10-N11 -34°	0.02
3	C6-C7-C8-S9 109°; C7-C8-S9-C10 -70°; C8-S9-C10-N11 161°	0.36
4	C6-C7-C8-S9 95°; C7-C8-S9-C10 177°; C8-S9-C10-N11 -3°	0.48
5	C6-C7-C8-S9 96°; C7-C8-S9-C10 178°; C8-S9-C10-N11 178°	0.82